Computed tautomeric equilibria (isolated molecules, 298.15 K, from a machine-learned potential, ±0.3 kcal/mol)

tautomer A: tautomer B; ΔH (A to B) (kcal/mol); ΔG (A to B) (kcal/mol)
OC(Br)=CCc1ccccc1: O=C(Br)CCc1ccccc1; -19.9; -20.0
OC(Br)=CF: O=C(Br)CF; -19.3; -19.6
O=CC(O)Br: O=C(Br)CO; -6.1; -7.1
OC=C(O)Br: O=C(Br)CO; -17.3; -18.0
OC(Br)=COc1ccccc1: O=C(Br)COc1ccccc1; -17.5; -17.2
[O-][N+](O)=C=C(O)Br: O=C(Br)C[N+](=O)[O-]; -53.0; -52.3
O=C(Br)C=[N+]([O-])O: O=C(Br)C[N+](=O)[O-]; -5.4; -6.7
O=[N+]([O-])C=C(O)Br: O=C(Br)C[N+](=O)[O-]; -7.7; -9.1
OC(Br)=C[SiH3]: O=C(Br)C[SiH3]; -18.4; -17.9